Calculated enthalpies of isomers of C9H5F3N2S (isolated molecules, 298.15 K, from a machine-learned potential, ±3 kJ/mol)

{"isomer": "FC(F)(F)c1ccnc(-c2cccs2)n1", "enthalpy_above_the_lowest_of_these_kj_per_mol": 0.0}
{"isomer": "FC(F)(F)c1nccc(-c2cccs2)n1", "enthalpy_above_the_lowest_of_these_kj_per_mol": 8.1}